Calculated enthalpies of homolysis (gas phase, 298.15 K, from a machine-learned potential, ±0.02 eV)

**C[Si](C)(CCN)c1nnc[nH]1**

| bond | radicals formed | enthalpy of homolysis (eV) |
| --- | --- | --- |
| C-H | C[Si](C)(CCN)c1nn[c][nH]1 + hydrogen atom, [H] | 5.117 |
| C-Si | C[Si](C)CCN + [c]1nnc[nH]1 | 5.096 |
| N-H | C[Si](C)(CCN)C1=NN=C[N]1 + hydrogen atom, [H] | 4.696 |
| C-H | [CH2][Si](C)(CCN)c1nnc[nH]1 + hydrogen atom, [H] | 4.406 |
| N-H | C[Si](C)(CC[NH])c1nnc[nH]1 + hydrogen atom, [H] | 4.305 |
| C-H | C[Si](C)([CH]CN)c1nnc[nH]1 + hydrogen atom, [H] | 4.216 |
| C-Si | C[Si](C)c1nnc[nH]1 + [CH2]CN | 4.123 |
| C-Si | methyl radical, [CH3] + C[Si](CCN)c1nnc[nH]1 | 4.011 |
| C-H | C[Si](C)(C[CH]N)c1nnc[nH]1 + hydrogen atom, [H] | 3.962 |
| C-N | [CH2]C[Si](C)(C)c1nnc[nH]1 + amino radical, [NH2] | 3.804 |
| C-C | [CH2][Si](C)(C)c1nnc[nH]1 + [CH2]N | 3.662 |

**C=CCC(=O)OCCc1ccccc1**

| bond | radicals formed | enthalpy of homolysis (eV) |
| --- | --- | --- |
| C-H | C=CCC(=O)OCCc1cc[c]cc1 + hydrogen atom, [H] | 4.896 |
| C-H | C=CCC(=O)OCCc1c[c]ccc1 + hydrogen atom, [H] | 4.883 |
| C-H | C=CCC(=O)OCCc1[c]cccc1 + hydrogen atom, [H] | 4.882 |
| C-H | [CH]=CCC(=O)OCCc1ccccc1 + hydrogen atom, [H] | 4.823 |
| C-H | C=[C]CC(=O)OCCc1ccccc1 + hydrogen atom, [H] | 4.713 |
| C-C | [CH2]COC(=O)CC=C + phenyl radical, [c]1ccccc1 | 4.512 |
| C-O | C=CC[C]=O + [O]CCc1ccccc1 | 4.342 |
| C-H | C=CCC(=O)O[CH]Cc1ccccc1 + hydrogen atom, [H] | 4.278 |
| C-C | vinyl radical, [CH]=C + [CH2]C(=O)OCCc1ccccc1 | 4.175 |
| C-O | C=CCC([O])=O + [CH2]Cc1ccccc1 | 3.929 |
| C-H | C=CCC(=O)OC[CH]c1ccccc1 + hydrogen atom, [H] | 3.880 |
| C-H | C=C[CH]C(=O)OCCc1ccccc1 + hydrogen atom, [H] | 3.530 |
| C-C | allyl radical, [CH2]C=C + O=[C]OCCc1ccccc1 | 3.397 |
| C-C | [CH2]OC(=O)CC=C + benzyl radical, [CH2]c1ccccc1 | 3.382 |

**O=Cc1nc(CO)c[nH]1**

| bond | radicals formed | enthalpy of homolysis (eV) |
| --- | --- | --- |
| C-H | O=Cc1nc(CO)[c][nH]1 + hydrogen atom, [H] | 5.234 |
| C-C | O=Cc1n[c]c[nH]1 + [CH2]O | 4.590 |
| C-C | formyl radical, [CH]=O + OCc1c[nH][c]n1 | 4.575 |
| O-H | [O]Cc1c[nH]c(C=O)n1 + hydrogen atom, [H] | 4.570 |
| N-H | O=CC1=NC(CO)=C[N]1 + hydrogen atom, [H] | 4.294 |
| C-H | O=[C]c1nc(CO)c[nH]1 + hydrogen atom, [H] | 4.085 |
| C-O | [CH2]c1c[nH]c(C=O)n1 + hydroxyl radical, [OH] | 3.620 |
| C-H | O=Cc1nc([CH]O)c[nH]1 + hydrogen atom, [H] | 3.615 |

**Oc1ccc2nc(C3CC3)[nH]c2c1**

| bond | radicals formed | enthalpy of homolysis (eV) |
| --- | --- | --- |
| C-C | Oc1ccc2n[c][nH]c2c1 + [CH]1CC1 | 5.165 |
| C-H | Oc1[c]cc2nc(C3CC3)[nH]c2c1 + hydrogen atom, [H] | 4.963 |
| C-H | Oc1c[c]c2nc(C3CC3)[nH]c2c1 + hydrogen atom, [H] | 4.963 |
| C-H | Oc1[c]c2[nH]c(C3CC3)nc2cc1 + hydrogen atom, [H] | 4.943 |
| C-O | hydroxyl radical, [OH] + [c]1ccc2nc(C3CC3)[nH]c2c1 | 4.785 |
| C-H | Oc1ccc2nc(C3[CH]C3)[nH]c2c1 + hydrogen atom, [H] | 4.721 |
| C-H | Oc1ccc2nc([C]3CC3)[nH]c2c1 + hydrogen atom, [H] | 4.307 |
| N-H | Oc1ccc2c(c1)[N]C(C1CC1)=N2 + hydrogen atom, [H] | 3.961 |
| O-H | [O]c1ccc2nc(C3CC3)[nH]c2c1 + hydrogen atom, [H] | 3.563 |